**Computed reaction enthalpies from bond strengths (isolated molecules, 298.15 K, bond dissociation enthalpies in kJ/mol, ±2 kJ/mol)**

CC(=O)Nc1cc(Br)[nH]n1 + ClCl -> Cl + O=C(CCl)Nc1cc(Br)[nH]n1
Broken: H-C in CC(=O)Nc1cc(Br)[nH]n1 410, Cl-Cl in ClCl 242
Formed: H-Cl in Cl 431, C-Cl in O=C(CCl)Nc1cc(Br)[nH]n1 332
ΔH = 652 - 763 = -111 kJ/mol

CC(=O)Nc1cc(C(C)=O)[nH]n1 + [H][H] -> CC(N)=O + CC(=O)c1ccn[nH]1
Broken: N-C in CC(=O)Nc1cc(C(C)=O)[nH]n1 492, H-H in [H][H] 435
Formed: N-H in CC(N)=O 467, C-H in CC(=O)c1ccn[nH]1 493
ΔH = 927 - 960 = -33 kJ/mol

CC(=O)Nc1cc(C(C)=O)n[nH]1 + CCl -> CNC(C)=O + CC(=O)c1cc(Cl)[nH]n1
Broken: N-C in CC(=O)Nc1cc(C(C)=O)n[nH]1 499, C-Cl in CCl 350
Formed: N-C in CNC(C)=O 394, C-Cl in CC(=O)c1cc(Cl)[nH]n1 420
ΔH = 849 - 814 = 35 kJ/mol